Computed bond lengths and angles of N[C@@H](B(O)O)[C@H]1CCCc2c[nH]cc2O[C@@H]1[N+](=O)[O-] (gas phase, atoms numbered as in the SMILES, hydrogens last)

{"bond": "N1-C2", "length_angstrom": 1.474}
{"bond": "C2-B3", "length_angstrom": 1.588}
{"bond": "B3-O4", "length_angstrom": 1.356}
{"bond": "B3-O5", "length_angstrom": 1.361}
{"bond": "C2-C6", "length_angstrom": 1.538}
{"bond": "C6-C7", "length_angstrom": 1.536}
{"bond": "C7-C8", "length_angstrom": 1.541}
{"bond": "C8-C9", "length_angstrom": 1.528}
{"bond": "C9-C10", "length_angstrom": 1.503}
{"bond": "C10:C11", "length_angstrom": 1.378}
{"bond": "C11:N12", "length_angstrom": 1.368}
{"bond": "N12:C13", "length_angstrom": 1.366}
{"bond": "C13:C14", "length_angstrom": 1.374}
{"bond": "C14-O15", "length_angstrom": 1.378}
{"bond": "O15-C16", "length_angstrom": 1.396}
{"bond": "C16-N17", "length_angstrom": 1.516}
{"bond": "N17=O18", "length_angstrom": 1.214}
{"bond": "N17-O19", "length_angstrom": 1.227}
{"bond": "C16-C6", "length_angstrom": 1.520}
{"bond": "C14:C10", "length_angstrom": 1.422}
{"bond": "N1-H20", "length_angstrom": 1.012}
{"bond": "N1-H21", "length_angstrom": 1.012}
{"bond": "C2-H22", "length_angstrom": 1.096}
{"bond": "O4-H23", "length_angstrom": 0.967}
{"bond": "O5-H24", "length_angstrom": 0.960}
{"bond": "C6-H25", "length_angstrom": 1.093}
{"bond": "C7-H26", "length_angstrom": 1.091}
{"bond": "C7-H27", "length_angstrom": 1.095}
{"bond": "C8-H28", "length_angstrom": 1.090}
{"bond": "C8-H29", "length_angstrom": 1.089}
{"bond": "C9-H30", "length_angstrom": 1.093}
{"bond": "C9-H31", "length_angstrom": 1.092}
{"bond": "C11-H32", "length_angstrom": 1.076}
{"bond": "N12-H33", "length_angstrom": 1.001}
{"bond": "C13-H34", "length_angstrom": 1.074}
{"bond": "C16-H35", "length_angstrom": 1.089}

{"angle": "N1-C2-B3", "value_degrees": 108.4}
{"angle": "N1-C2-C6", "value_degrees": 116.3}
{"angle": "B3-C2-C6", "value_degrees": 113.0}
{"angle": "C2-B3-O4", "value_degrees": 119.3}
{"angle": "C2-B3-O5", "value_degrees": 119.9}
{"angle": "O4-B3-O5", "value_degrees": 120.8}
{"angle": "C2-C6-C7", "value_degrees": 112.0}
{"angle": "C2-C6-C16", "value_degrees": 112.2}
{"angle": "C7-C6-C16", "value_degrees": 108.8}
{"angle": "C6-C7-C8", "value_degrees": 115.5}
{"angle": "C7-C8-C9", "value_degrees": 114.6}
{"angle": "C8-C9-C10", "value_degrees": 115.7}
{"angle": "C9-C10-C11", "value_degrees": 125.9}
{"angle": "C9-C10-C14", "value_degrees": 128.8}